## Calculated electron affinities of radicals (isolated molecules, 298.15 K, from a machine-learned potential, ±0.6 kcal/mol)

radical	anion	electron affinity (kcal/mol)
C=C([CH]C(=O)O)C=Cc1ccc(F)cc1	C=C(C=Cc1ccc(F)cc1)[CH-]C(=O)O	49.6
C=C(C=Cc1ccc(F)cc1)CC([O])=O	C=C(C=Cc1ccc(F)cc1)CC(=O)[O-]	84.9